Bond strengths of CSC(=O)CNC(C)=O, calculated (isolated molecules, 298.15 K, ±0.5 kcal/mol)

bond: radicals formed; bond dissociation enthalpy (kcal/mol)
N-H: CSC(=O)C[N]C(C)=O + hydrogen atom, [H]; 108.8
C-H: [CH2]C(=O)NCC(=O)SC + hydrogen atom, [H]; 98.5
C-N: CSC(=O)C[NH] + acetyl radical, C[C]=O; 96.6
C-H: [CH2]SC(=O)CNC(C)=O + hydrogen atom, [H]; 96.1
C-N: [CH2]C(=O)SC + CC([NH])=O; 90.4
C-C: CSC(=O)CN[C]=O + methyl radical, [CH3]; 89.2
C-H: CSC(=O)[CH]NC(C)=O + hydrogen atom, [H]; 81.9
C-S: methyl radical, [CH3] + CC(=O)NCC(=O)[S]; 77.7
C-C: CS[C]=O + [CH2]NC(C)=O; 76.3
C-S: C[S] + CC(=O)NC[C]=O; 76.3